## Electron affinities of radicals (computed, isolated molecules, 298.15 K, ±0.02 eV)

radical,anion,electron affinity (eV)
[C]#CC(Br)(Oc1nn[nH]n1)[Si](C)(C)c1nnno1,[C-]#CC(Br)(Oc1nn[nH]n1)[Si](C)(C)c1nnno1,4.203
C#CC(Br)(OC1=N[N]N=N1)[Si](C)(C)c1nnno1,C#CC(Br)(Oc1nn[n-]n1)[Si](C)(C)c1nnno1,4.214
CCc1cccc(C(=O)[N]COC)c1,CCc1cccc(C(=O)[N-]COC)c1,3.082
COC([CH]C#N)(CCC(C)=O)OC,COC([CH-]C#N)(CCC(C)=O)OC,2.180
COC(CC#N)(C[CH]C(C)=O)OC,COC(CC#N)(C[CH-]C(C)=O)OC,2.268
[CH2]C(=O)CCC(CC#N)(OC)OC,[CH2-]C(=O)CCC(CC#N)(OC)OC,2.199
CC(C[O])Cc1ccccc1,CC(C[O-])Cc1ccccc1,2.122